Interaction energies, calculated (isolated molecules, molecules kept rigid in the shapes that they have in contact, zero with the same shapes far apart, ±0.1 kcal/mol):

NCCl and C1CO1, Cl···C

distance (Å): energy (kcal/mol)
3.26: -3.3
3.46: -5.9
3.66: -6.6
3.86: -6.2
4.06: -5.4
4.36: -4.2
4.66: -3.1
5.16: -1.9
5.66: -1.1
6.66: -0.5
7.66: -0.2
9.66: -0.1

CC1=NOCC1 and ClC(Cl)Cl, C···Cl

3.21: -2.9
3.41: -6.2
3.61: -7.0
3.81: -6.6
4.01: -5.7
4.31: -4.4
4.61: -3.3
5.11: -2.1
5.61: -1.3
6.61: -0.6
7.61: -0.4
9.61: -0.1

NCNC(N)=S and c1ccncc1, H···N

1.76: -6.4
1.96: -9.1
2.16: -9.8
2.36: -9.4
2.56: -8.5
2.86: -6.9
3.16: -5.4
3.66: -3.5
4.16: -2.2
5.16: -1.0
6.16: -0.5
8.16: -0.2

C/C=C/S and CSC, S···S

3.44: -2.8
3.64: -4.6
3.84: -5.0
4.04: -4.8
4.24: -4.2
4.54: -3.3
4.84: -2.5
5.34: -1.5
5.84: -0.9
6.84: -0.4
7.84: -0.2
9.84: -0.1

[O-][N+]#CCCl and C=C, Cl···C

3.37: -1.9
3.57: -3.1
3.77: -3.4
3.97: -3.3
4.17: -2.9
4.47: -2.3
4.77: -1.8
5.27: -1.1
5.77: -0.7
6.77: -0.3
7.77: -0.1
9.77: 0.0

C#CC1C=C1 and COC, C···O

2.77: -1.8
2.97: -3.9
3.17: -4.3
3.37: -4.1
3.57: -3.6
3.87: -2.7
4.17: -2.0
4.67: -1.2
5.17: -0.8
6.17: -0.3
7.17: -0.2
9.17: -0.1